Enthalpies of homolysis of COc1ccc2ccc(S)nc2c1 (calculated, isolated molecules, 298.15 K, ±2 kJ/mol):

bond: radicals formed; enthalpy of homolysis (kJ/mol)
C-O: [CH3] + [O]c1ccc2ccc(S)nc2c1; 277.1
C-O: C[O] + Sc1ccc2cc[c]cc2n1; 432.4
C-S: COc1ccc2cc[c]nc2c1 + [SH]; 354.1
C-H: [CH2]Oc1ccc2ccc(S)nc2c1 + [H]; 411.2
C-H: COc1[c]cc2ccc(S)nc2c1 + [H]; 479.6
C-H: COc1c[c]c2ccc(S)nc2c1 + [H]; 472.9
C-H: COc1ccc2[c]cc(S)nc2c1 + [H]; 470.8
C-H: COc1ccc2c[c]c(S)nc2c1 + [H]; 476.4
S-H: COc1ccc2ccc([S])nc2c1 + [H]; 362.6
C-H: COc1[c]c2nc(S)ccc2cc1 + [H]; 482.3